Conformers, computed (isolated molecules, atoms numbered as in the SMILES, hydrogens last, from a machine-learned potential, ±0.004 eV)

CN(CCc1ccccc1)C(=O)CF:

| conformer | shape | ΔE (eV) |
| --- | --- | --- |
| 1 | C1-N2-C3-C4 70°; N2-C3-C4-C5 67°; C3-C4-C5-C6 -85°; C1-N2-C11-O12 -1°; N2-C11-C13-F14 -47° | 0.000 |
| 2 | C1-N2-C3-C4 -101°; N2-C3-C4-C5 56°; C3-C4-C5-C6 81°; C1-N2-C11-O12 174°; N2-C11-C13-F14 -49° | 0.025 |
| 3 | C1-N2-C3-C4 100°; N2-C3-C4-C5 -55°; C3-C4-C5-C6 -80°; C1-N2-C11-O12 179°; N2-C11-C13-F14 -54° | 0.032 |
| 4 | C1-N2-C3-C4 -80°; N2-C3-C4-C5 -179°; C3-C4-C5-C6 -93°; C1-N2-C11-O12 -3°; N2-C11-C13-F14 -45° | 0.060 |
| 5 | C1-N2-C3-C4 -89°; N2-C3-C4-C5 179°; C3-C4-C5-C6 -94°; C1-N2-C11-O12 170°; N2-C11-C13-F14 -43° | 0.066 |

CN(CCc1ccccc1)C(=O)CN:

| conformer | shape | ΔE (eV) |
| --- | --- | --- |
| 1 | C1-N2-C3-C4 -72°; N2-C3-C4-C5 -66°; C3-C4-C5-C6 82°; C1-N2-C11-O12 -3°; N2-C11-C13-N14 -176° | 0.000 |
| 2 | C1-N2-C3-C4 -101°; N2-C3-C4-C5 52°; C3-C4-C5-C6 81°; C1-N2-C11-O12 176°; N2-C11-C13-N14 -179° | 0.019 |
| 3 | C1-N2-C3-C4 -61°; N2-C3-C4-C5 -51°; C3-C4-C5-C6 122°; C1-N2-C11-O12 177°; N2-C11-C13-N14 173° | 0.057 |

CN(CCc1ccccc1)C(=O)CS:

| conformer | shape | ΔE (eV) |
| --- | --- | --- |
| 1 | C1-N2-C3-C4 -95°; N2-C3-C4-C5 60°; C3-C4-C5-C6 -93°; C1-N2-C11-O12 176°; N2-C11-C13-S14 91° | 0.000 |
| 2 | C1-N2-C3-C4 -100°; N2-C3-C4-C5 50°; C3-C4-C5-C6 -96°; C1-N2-C11-O12 177°; N2-C11-C13-S14 -82° | 0.018 |
| 3 | C1-N2-C3-C4 -70°; N2-C3-C4-C5 -66°; C3-C4-C5-C6 83°; C1-N2-C11-O12 -2°; N2-C11-C13-S14 176° | 0.026 |
| 4 | C1-N2-C3-C4 -101°; N2-C3-C4-C5 54°; C3-C4-C5-C6 -95°; C1-N2-C11-O12 177°; N2-C11-C13-S14 84° | 0.034 |
| 5 | C1-N2-C3-C4 -102°; N2-C3-C4-C5 52°; C3-C4-C5-C6 -94°; C1-N2-C11-O12 177°; N2-C11-C13-S14 -177° | 0.036 |

CN(CCl)C(=O)CBr:

| conformer | shape | ΔE (eV) |
| --- | --- | --- |
| 1 | C1-N2-C3-Cl4 -80°; C1-N2-C5-O6 -8°; N2-C5-C7-Br8 74° | 0.000 |
| 2 | C1-N2-C3-Cl4 -70°; C1-N2-C5-O6 169°; N2-C5-C7-Br8 -74° | 0.040 |
| 3 | C1-N2-C3-Cl4 -70°; C1-N2-C5-O6 170°; N2-C5-C7-Br8 77° | 0.050 |
| 4 | C1-N2-C3-Cl4 -64°; C1-N2-C5-O6 -4°; N2-C5-C7-Br8 -81° | 0.081 |
| 5 | C1-N2-C3-Cl4 77°; C1-N2-C5-O6 10°; N2-C5-C7-Br8 -178° | 0.117 |

15
CN(CCl)C(=O)CBr conformer 1, 0.000 eV
C -0.291 1.860 0.458
N 0.071 0.478 0.188
C 1.141 0.262 -0.708
Cl 0.646 0.419 -2.453
C -0.829 -0.509 0.512
O -1.844 -0.284 1.139
C -0.518 -1.920 0.059
Br 0.903 -2.702 1.130
H -1.069 1.871 1.212
H -0.660 2.342 -0.448
H 0.584 2.396 0.820
H 1.906 1.016 -0.560
H 1.568 -0.727 -0.605
H -0.207 -1.981 -0.980
H -1.400 -2.521 0.235

15
CN(CCl)C(=O)CBr conformer 2, 0.040 eV
C 0.002 -1.313 -0.543
N 0.205 0.123 -0.433
C 1.187 0.704 -1.276
Cl 2.865 0.227 -0.794
C -0.219 0.864 0.642
O 0.126 2.015 0.821
C -1.164 0.198 1.617
Br -2.946 0.047 0.858
H 0.114 -1.593 -1.588
H 0.736 -1.869 0.041
H -1.003 -1.579 -0.232
H 1.141 1.782 -1.202
H 1.067 0.356 -2.296
H -1.252 0.841 2.483
H -0.858 -0.803 1.903

15
CN(CCl)C(=O)CBr conformer 3, 0.050 eV
C 1.414 -0.107 -0.191
N 0.151 0.330 0.382
C 0.145 0.557 1.785
Cl 0.279 -0.981 2.723
C -1.071 0.193 -0.232
O -2.118 0.404 0.348
C -1.086 -0.185 -1.696
Br -0.719 -2.081 -1.904
H 1.631 -1.141 0.075
H 2.205 0.533 0.196
H 1.400 -0.018 -1.271
H -0.789 1.016 2.076
H 1.004 1.153 2.073
H -0.356 0.348 -2.296
H -2.088 -0.021 -2.068

15
CN(CCl)C(=O)CBr conformer 4, 0.081 eV
C 1.481 -0.949 -0.758
N 0.326 -0.153 -0.368
C 0.497 1.254 -0.362
Cl 1.718 1.803 0.856
C -0.692 -0.808 0.280
O -0.667 -2.010 0.452
C -1.911 -0.013 0.698
Br -1.591 0.949 2.354
H 2.009 -0.421 -1.549
H 1.140 -1.914 -1.114
H 2.156 -1.098 0.083
H 0.885 1.593 -1.317
H -0.420 1.771 -0.117
H -2.704 -0.721 0.901
H -2.228 0.719 -0.038

CN(CCl)C(=O)CC(=O)O:

| conformer | shape | ΔE (eV) |
| --- | --- | --- |
| 1 | C1-N2-C3-Cl4 -78°; C1-N2-C5-O6 -8°; N2-C5-C7-C8 178°; C5-C7-C8-O9 -178°; C7-C8-O10-H18 -1°; hydrogen bond O10-H···O6 1.68 Å | 0.000 |
| 2 | C1-N2-C3-Cl4 83°; C1-N2-C5-O6 8°; N2-C5-C7-C8 -81°; C5-C7-C8-O9 40°; C7-C8-O10-H18 -178° | 0.032 |
| 3 | C1-N2-C3-Cl4 -77°; C1-N2-C5-O6 -10°; N2-C5-C7-C8 178°; C5-C7-C8-O9 -98°; C7-C8-O10-H18 -177° | 0.080 |
| 4 | C1-N2-C3-Cl4 -69°; C1-N2-C5-O6 167°; N2-C5-C7-C8 80°; C5-C7-C8-O9 -15°; C7-C8-O10-H18 -180° | 0.087 |

18
CN(CCl)C(=O)CC(=O)O conformer 1, 0.000 eV
C -0.585 0.925 -2.098
N -0.641 0.390 -0.743
C -1.617 0.958 0.117
Cl -1.110 2.568 0.768
C 0.427 -0.317 -0.270
O 1.350 -0.628 -1.014
C 0.401 -0.706 1.193
C 1.559 -1.543 1.741
O 1.532 -1.892 2.889
O 2.555 -1.847 0.921
H -1.573 0.850 -2.548
H 0.127 0.346 -2.672
H -0.274 1.969 -2.080
H -1.817 0.335 0.977
H -2.530 1.139 -0.437
H 0.355 0.195 1.806
H -0.504 -1.272 1.412
H 2.346 -1.470 0.038

18
CN(CCl)C(=O)CC(=O)O conformer 2, 0.032 eV
C -0.723 -2.019 -1.243
N -0.170 -0.817 -0.641
C 1.149 -0.468 -1.005
Cl 1.225 0.456 -2.573
C -1.000 0.020 0.059
O -2.151 -0.272 0.317
C -0.442 1.360 0.513
C 0.378 1.251 1.773
O 1.151 0.364 2.029
O 0.169 2.297 2.588
H -0.724 -1.926 -2.329
H -0.126 -2.882 -0.955
H -1.739 -2.143 -0.887
H 1.630 0.148 -0.259
H 1.733 -1.365 -1.175
H -1.292 2.009 0.690
H 0.185 1.818 -0.255
H 0.746 2.168 3.353

18
CN(CCl)C(=O)CC(=O)O conformer 3, 0.080 eV
C 1.808 1.233 1.075
N 0.703 0.906 0.186
C -0.256 1.917 -0.036
Cl -1.424 2.112 1.347
C 0.423 -0.428 -0.028
O 1.164 -1.307 0.354
C -0.850 -0.735 -0.802
C -0.978 -2.225 -0.976
O -0.661 -2.828 -1.964
O -1.512 -2.803 0.112
H 2.252 2.172 0.753
H 1.461 1.332 2.104
H 2.542 0.438 1.021
H 0.234 2.880 -0.131
H -0.867 1.720 -0.906
H -1.713 -0.346 -0.261
H -0.808 -0.283 -1.791
H -1.516 -3.754 -0.057

18
CN(CCl)C(=O)CC(=O)O conformer 4, 0.087 eV
C 0.024 -0.847 -1.352
N 0.521 -0.984 0.006
C 0.523 -2.302 0.539
Cl -1.144 -2.924 0.840
C 0.608 0.050 0.907
O 0.799 -0.136 2.092
C 0.521 1.466 0.372
C -0.896 1.892 0.093
O -1.846 1.161 0.007
O -0.974 3.226 -0.069
H 0.516 -1.591 -1.977
H -1.053 -0.997 -1.391
H 0.257 0.134 -1.750
H 0.971 -2.992 -0.168
H 1.031 -2.307 1.494
H 1.105 1.607 -0.537
H 0.937 2.119 1.135
H -1.902 3.428 -0.242

CN(CCl)C(=O)CC(F)(F)F:

| conformer | shape | ΔE (eV) |
| --- | --- | --- |
| 1 | C1-N2-C3-Cl4 79°; C1-N2-C5-O6 9°; N2-C5-C7-C8 -86°; C5-C7-C8-F9 -55° | 0.000 |
| 2 | C1-N2-C3-Cl4 -78°; C1-N2-C5-O6 -10°; N2-C5-C7-C8 178°; C5-C7-C8-F9 61° | 0.035 |
| 3 | C1-N2-C3-Cl4 -70°; C1-N2-C5-O6 167°; N2-C5-C7-C8 -87°; C5-C7-C8-F9 -176° | 0.040 |
| 4 | C1-N2-C3-Cl4 72°; C1-N2-C5-O6 -168°; N2-C5-C7-C8 -92°; C5-C7-C8-F9 -57° | 0.056 |
| 5 | C1-N2-C3-Cl4 -69°; C1-N2-C5-O6 167°; N2-C5-C7-C8 -178°; C5-C7-C8-F9 -61° | 0.064 |

18
CN(CCl)C(=O)CC(F)(F)F conformer 1, 0.000 eV
C -2.370 -0.208 0.079
N -0.930 -0.184 -0.136
C -0.464 -0.765 -1.339
Cl -0.660 0.335 -2.774
C -0.188 0.711 0.599
O -0.668 1.350 1.510
C 1.286 0.875 0.254
C 2.173 -0.125 0.953
F 2.009 -0.108 2.273
F 1.939 -1.383 0.542
F 3.458 0.135 0.698
H -2.876 0.444 -0.634
H -2.574 0.135 1.086
H -2.729 -1.227 -0.046
H 0.584 -1.020 -1.297
H -1.051 -1.646 -1.571
H 1.488 0.823 -0.813
H 1.571 1.859 0.616

18
CN(CCl)C(=O)CC(F)(F)F conformer 2, 0.035 eV
C -1.957 1.115 -0.912
N -0.700 0.842 -0.229
C 0.339 1.783 -0.402
Cl 1.181 1.633 -2.010
C -0.450 -0.471 0.121
O -1.302 -1.325 0.033
C 0.948 -0.760 0.640
C 1.141 -2.197 1.055
F 0.972 -3.049 0.049
F 2.401 -2.354 1.498
F 0.331 -2.554 2.049
H -2.211 2.162 -0.768
H -2.729 0.486 -0.485
H -1.877 0.905 -1.979
H -0.064 2.789 -0.385
H 1.117 1.679 0.343
H 1.687 -0.540 -0.130
H 1.172 -0.144 1.510

18
CN(CCl)C(=O)CC(F)(F)F conformer 3, 0.040 eV
C 1.349 -0.817 0.536
N 0.360 0.206 0.841
C 0.494 0.859 2.097
Cl 0.105 -0.245 3.476
C -0.864 0.304 0.222
O -1.749 1.019 0.642
C -1.082 -0.498 -1.052
C -0.625 0.235 -2.289
F -0.926 -0.471 -3.385
F -1.196 1.430 -2.407
F 0.704 0.427 -2.300
H 2.312 -0.478 0.910
H 1.443 -0.956 -0.534
H 1.107 -1.764 1.020
H 1.519 1.173 2.252
H -0.202 1.684 2.157
H -0.595 -1.469 -1.042
H -2.155 -0.640 -1.144

18
CN(CCl)C(=O)CC(F)(F)F conformer 4, 0.056 eV
C -1.581 -0.332 0.395
N -0.726 -0.003 -0.734
C -1.321 0.810 -1.739
Cl -1.548 2.513 -1.188
C 0.646 -0.100 -0.754
O 1.313 0.392 -1.641
C 1.331 -0.901 0.341
C 1.735 -0.047 1.519
F 2.525 0.961 1.164
F 0.671 0.479 2.143
F 2.396 -0.783 2.420
H -1.786 0.551 0.998
H -1.125 -1.085 1.024
H -2.521 -0.727 0.013
H -0.678 0.851 -2.608
H -2.312 0.442 -1.977
H 0.735 -1.725 0.719
H 2.244 -1.295 -0.095